Bond lengths and angles, computed (isolated molecules, atoms numbered as in the SMILES, hydrogens last)

C[C@H]1CCCCCN1:

| bond | length (Å) |
| --- | --- |
| C1-C2 | 1.519 |
| C2-C3 | 1.529 |
| C3-C4 | 1.529 |
| C4-C5 | 1.530 |
| C5-C6 | 1.528 |
| C6-C7 | 1.520 |
| C7-N8 | 1.460 |
| N8-C2 | 1.464 |
| C1-H9 | 1.091 |
| C1-H10 | 1.089 |
| C1-H11 | 1.091 |
| C2-H12 | 1.100 |
| C3-H13 | 1.093 |
| C3-H14 | 1.093 |
| C4-H15 | 1.091 |
| C4-H16 | 1.091 |
| C5-H17 | 1.091 |
| C5-H18 | 1.095 |
| C6-H19 | 1.093 |
| C6-H20 | 1.092 |
| C7-H21 | 1.102 |
| C7-H22 | 1.091 |
| N8-H23 | 1.011 |

| angle | value (degrees) |
| --- | --- |
| C1-C2-C3 | 110.1 |
| C1-C2-N8 | 109.7 |
| C3-C2-N8 | 112.0 |
| C2-C3-C4 | 115.7 |
| C3-C4-C5 | 115.4 |
| C4-C5-C6 | 112.8 |
| C5-C6-C7 | 115.1 |
| C6-C7-N8 | 113.3 |
| C7-N8-C2 | 113.2 |

C[C@H]1CCCCCS1:

| bond | length (Å) |
| --- | --- |
| C1-C2 | 1.522 |
| C2-C3 | 1.523 |
| C3-C4 | 1.529 |
| C4-C5 | 1.533 |
| C5-C6 | 1.527 |
| C6-C7 | 1.525 |
| C7-S8 | 1.808 |
| S8-C2 | 1.819 |
| C1-H9 | 1.090 |
| C1-H10 | 1.088 |
| C1-H11 | 1.090 |
| C2-H12 | 1.094 |
| C3-H13 | 1.094 |
| C3-H14 | 1.095 |
| C4-H15 | 1.095 |
| C4-H16 | 1.091 |
| C5-H17 | 1.091 |
| C5-H18 | 1.091 |
| C6-H19 | 1.091 |
| C6-H20 | 1.094 |
| C7-H21 | 1.091 |
| C7-H22 | 1.089 |

| angle | value (degrees) |
| --- | --- |
| C1-C2-C3 | 110.9 |
| C1-C2-S8 | 107.2 |
| C3-C2-S8 | 114.5 |
| C2-C3-C4 | 117.0 |
| C3-C4-C5 | 114.3 |
| C4-C5-C6 | 115.5 |
| C5-C6-C7 | 115.1 |
| C6-C7-S8 | 115.5 |
| C7-S8-C2 | 99.6 |

C[C@H]1CCCCN(B(O)O)CN1:

| bond | length (Å) |
| --- | --- |
| C1-C2 | 1.521 |
| C2-C3 | 1.531 |
| C3-C4 | 1.527 |
| C4-C5 | 1.533 |
| C5-C6 | 1.537 |
| C6-N7 | 1.454 |
| N7-B8 | 1.414 |
| B8-O9 | 1.379 |
| B8-O10 | 1.375 |
| N7-C11 | 1.444 |
| C11-N12 | 1.457 |
| N12-C2 | 1.465 |
| C1-H13 | 1.090 |
| C1-H14 | 1.092 |
| C1-H15 | 1.090 |
| C2-H16 | 1.092 |
| C3-H17 | 1.095 |
| C3-H18 | 1.094 |
| C4-H19 | 1.090 |
| C4-H20 | 1.092 |
| C5-H21 | 1.095 |
| C5-H22 | 1.093 |
| C6-H23 | 1.091 |
| C6-H24 | 1.095 |
| O9-H25 | 0.956 |
| O10-H26 | 0.958 |
| C11-H27 | 1.094 |
| C11-H28 | 1.093 |
| N12-H29 | 1.011 |

| angle | value (degrees) |
| --- | --- |
| C1-C2-C3 | 111.1 |
| C1-C2-N12 | 112.0 |
| C3-C2-N12 | 110.3 |
| C2-C3-C4 | 115.3 |
| C3-C4-C5 | 117.2 |
| C4-C5-C6 | 116.5 |
| C5-C6-N7 | 116.0 |
| C6-N7-B8 | 121.6 |
| C6-N7-C11 | 116.4 |
| B8-N7-C11 | 121.8 |
| N7-B8-O9 | 123.4 |
| N7-B8-O10 | 119.7 |
| O9-B8-O10 | 116.9 |
| N7-C11-N12 | 110.2 |

C[C@H]1CCCCN(C)[C@H]1NC(=O)c1ccccc1:

| bond | length (Å) |
| --- | --- |
| C1-C2 | 1.526 |
| C2-C3 | 1.532 |
| C3-C4 | 1.530 |
| C4-C5 | 1.529 |
| C5-C6 | 1.525 |
| C6-N7 | 1.460 |
| N7-C8 | 1.456 |
| N7-C9 | 1.450 |
| C9-N10 | 1.465 |
| N10-C11 | 1.360 |
| C11=O12 | 1.221 |
| C11-C13 | 1.500 |
| C13:C14 | 1.394 |
| C14:C15 | 1.388 |
| C15:C16 | 1.392 |
| C16:C17 | 1.390 |
| C17:C18 | 1.391 |
| C9-C2 | 1.536 |
| C18:C13 | 1.395 |
| C1-H19 | 1.091 |
| C1-H20 | 1.090 |
| C1-H21 | 1.089 |
| C2-H22 | 1.093 |
| C3-H23 | 1.092 |
| C3-H24 | 1.094 |
| C4-H25 | 1.092 |
| C4-H26 | 1.092 |
| C5-H27 | 1.091 |
| C5-H28 | 1.090 |
| C6-H29 | 1.090 |
| C6-H30 | 1.104 |
| C8-H31 | 1.088 |
| C8-H32 | 1.088 |
| C8-H33 | 1.099 |
| C9-H34 | 1.089 |
| N10-H35 | 1.003 |
| C14-H36 | 1.080 |
| C15-H37 | 1.081 |
| C16-H38 | 1.081 |
| C17-H39 | 1.081 |
| C18-H40 | 1.082 |

| angle | value (degrees) |
| --- | --- |
| C1-C2-C3 | 110.1 |
| C1-C2-C9 | 108.7 |
| C3-C2-C9 | 114.0 |
| C2-C3-C4 | 115.6 |
| C3-C4-C5 | 115.1 |
| C4-C5-C6 | 115.6 |
| C5-C6-N7 | 112.7 |
| C6-N7-C8 | 111.2 |
| C6-N7-C9 | 116.5 |
| C8-N7-C9 | 110.8 |
| N7-C9-N10 | 113.1 |
| N7-C9-C2 | 114.4 |
| N10-C9-C2 | 110.5 |
| C9-N10-C11 | 122.3 |

C[C@H]1CCCCN(C)[C@@H]1NC(=O)c1ccccc1:

| bond | length (Å) |
| --- | --- |
| C1-C2 | 1.526 |
| C2-C3 | 1.531 |
| C3-C4 | 1.528 |
| C4-C5 | 1.523 |
| C5-C6 | 1.522 |
| C6-N7 | 1.461 |
| N7-C8 | 1.454 |
| N7-C9 | 1.445 |
| C9-N10 | 1.465 |
| N10-C11 | 1.359 |
| C11=O12 | 1.221 |
| C11-C13 | 1.500 |
| C13:C14 | 1.394 |
| C14:C15 | 1.388 |
| C15:C16 | 1.392 |
| C16:C17 | 1.390 |
| C17:C18 | 1.391 |
| C9-C2 | 1.534 |
| C18:C13 | 1.395 |
| C1-H19 | 1.091 |
| C1-H20 | 1.090 |
| C1-H21 | 1.089 |
| C2-H22 | 1.098 |
| C3-H23 | 1.092 |
| C3-H24 | 1.092 |
| C4-H25 | 1.092 |
| C4-H26 | 1.095 |
| C5-H27 | 1.092 |
| C5-H28 | 1.093 |
| C6-H29 | 1.090 |
| C6-H30 | 1.099 |
| C8-H31 | 1.088 |
| C8-H32 | 1.099 |
| C8-H33 | 1.089 |
| C9-H34 | 1.090 |
| N10-H35 | 1.004 |
| C14-H36 | 1.080 |
| C15-H37 | 1.081 |
| C16-H38 | 1.081 |
| C17-H39 | 1.081 |
| C18-H40 | 1.082 |

| angle | value (degrees) |
| --- | --- |
| C1-C2-C3 | 111.2 |
| C1-C2-C9 | 108.8 |
| C3-C2-C9 | 113.9 |
| C2-C3-C4 | 113.6 |
| C3-C4-C5 | 115.4 |
| C4-C5-C6 | 114.3 |
| C5-C6-N7 | 111.2 |
| C6-N7-C8 | 113.0 |
| C6-N7-C9 | 115.3 |
| C8-N7-C9 | 111.8 |
| N7-C9-N10 | 113.6 |
| N7-C9-C2 | 113.7 |
| N10-C9-C2 | 108.1 |
| C9-N10-C11 | 123.3 |

C[C@H]1CCCCN1[C@H](Cl)Cc1ccnc(/C=N/O)c1:

| bond | length (Å) |
| --- | --- |
| C1-C2 | 1.517 |
| C2-C3 | 1.530 |
| C3-C4 | 1.525 |
| C4-C5 | 1.524 |
| C5-C6 | 1.526 |
| C6-N7 | 1.458 |
| N7-C8 | 1.379 |
| C8-Cl9 | 1.936 |
| C8-C10 | 1.523 |
| C10-C11 | 1.505 |
| C11:C12 | 1.393 |
| C12:C13 | 1.389 |
| C13:N14 | 1.333 |
| N14:C15 | 1.340 |
| C15-C16 | 1.468 |
| C16=N17 | 1.276 |
| N17-O18 | 1.395 |
| C15:C19 | 1.394 |
| N7-C2 | 1.470 |
| C19:C11 | 1.389 |
| C1-H20 | 1.090 |
| C1-H21 | 1.090 |
| C1-H22 | 1.089 |
| C2-H23 | 1.097 |
| C3-H24 | 1.092 |
| C3-H25 | 1.092 |
| C4-H26 | 1.090 |
| C4-H27 | 1.095 |
| C5-H28 | 1.090 |
| C5-H29 | 1.091 |
| C6-H30 | 1.086 |
| C6-H31 | 1.095 |
| C8-H32 | 1.082 |
| C10-H33 | 1.088 |
| C10-H34 | 1.089 |
| C12-H35 | 1.082 |
| C13-H36 | 1.083 |
| C16-H37 | 1.085 |
| O18-H38 | 0.960 |
| C19-H39 | 1.082 |

| angle | value (degrees) |
| --- | --- |
| C1-C2-C3 | 111.7 |
| C1-C2-N7 | 113.0 |
| C3-C2-N7 | 111.6 |
| C2-C3-C4 | 111.0 |
| C3-C4-C5 | 110.5 |
| C4-C5-C6 | 110.1 |
| C5-C6-N7 | 113.0 |
| C6-N7-C8 | 120.2 |
| C6-N7-C2 | 112.1 |
| C8-N7-C2 | 120.1 |
| N7-C8-Cl9 | 115.3 |
| N7-C8-C10 | 116.1 |
| Cl9-C8-C10 | 103.7 |
| C8-C10-C11 | 111.4 |